Proton affinities of C=CC(NC(=O)c1ccccc1)C(C)=O, calculated (gas phase, 298.15 K, machine-learned potential, ±3 kJ/mol)

| ion formed | atom | proton affinity (kJ/mol) |
| --- | --- | --- |
| C=CC(NC(=[OH+])c1ccccc1)C(C)=O | O | 927.3 |